## Effects of one substituent (calculated, isolated molecules, 298.15 K, ±0.02 eV)

### Bond dissociation enthalpy

| substituent | molecule | product | bond dissociation enthalpy (eV) |
| --- | --- | --- | --- |
| isopropyl | CC(C)c1ccc(C2CC2)[nH]1 | CC(C)c1c[c]c(C2CC2)[nH]1 + [H] | 5.165 |
| tert-butyl | CC(C)(C)c1ccc(C2CC2)[nH]1 | CC(C)(C)c1c[c]c(C2CC2)[nH]1 + [H] | 5.166 |
| 2-hydroxyethyl | OCCc1ccc(C2CC2)[nH]1 | OCCc1c[c]c(C2CC2)[nH]1 + [H] | 5.166 |
| carbamoyl | NC(=O)c1ccc(C2CC2)[nH]1 | NC(=O)c1c[c]c(C2CC2)[nH]1 + [H] | 5.172 |
| bromo | Brc1ccc(C2CC2)[nH]1 | Brc1c[c]c(C2CC2)[nH]1 + [H] | 5.173 |
| acetoxy | CC(=O)Oc1ccc(C2CC2)[nH]1 | CC(=O)Oc1c[c]c(C2CC2)[nH]1 + [H] | 5.180 |
| acetamido | CC(=O)Nc1ccc(C2CC2)[nH]1 | CC(=O)Nc1c[c]c(C2CC2)[nH]1 + [H] | 5.180 |
| cyano | N#Cc1ccc(C2CC2)[nH]1 | N#Cc1c[c]c(C2CC2)[nH]1 + [H] | 5.201 |

| substituent | molecule | product | bond dissociation enthalpy (eV) |
| --- | --- | --- | --- |
| chloromethyl | N#CCc1cccc(CCl)c1 | N#CCc1[c]ccc(CCl)c1 + [H] | 4.918 |
| methylthio | CSc1cccc(CC#N)c1 | CSc1cc[c]c(CC#N)c1 + [H] | 4.923 |
| 2-thienyl | N#CCc1cccc(-c2cccs2)c1 | N#CCc1[c]ccc(-c2cccs2)c1 + [H] | 4.928 |
| 4-methylphenyl | Cc1ccc(-c2cccc(CC#N)c2)cc1 | Cc1ccc(-c2cc[c]c(CC#N)c2)cc1 + [H] | 4.935 |
| dimethoxyphosphoryl | COP(=O)(OC)c1cccc(CC#N)c1 | COP(=O)(OC)c1cc[c]c(CC#N)c1 + [H] | 4.937 |
| diazomethyl | N#CCc1cccc(C=[N+]=[N-])c1 | N#CCc1[c]ccc(C=[N+]=[N-])c1 + [H] | 4.937 |
| methylperoxy | COOc1cccc(CC#N)c1 | COOc1cc[c]c(CC#N)c1 + [H] | 4.942 |
| azido | N#CCc1cccc(N=[N+]=[N-])c1 | N#CCc1[c]ccc(N=[N+]=[N-])c1 + [H] | 4.978 |

### Hydrolysis of the C(=O)-O bond with O

| substituent | molecule | product | reaction enthalpy (eV) |
| --- | --- | --- | --- |
| 2-oxopropyl | C=CC(CCO)OC(=O)CCC(C)=O | C=CC(O)CCO + CC(=O)CCC(=O)O | 0.069 |
| H | C=CC(CCO)OC(C)=O | C=CC(O)CCO + CC(=O)O | 0.188 |
| hydroxy | C=CC(CCO)OC(=O)CO | C=CC(O)CCO + O=C(O)CO | 0.193 |
| 4-methoxyphenyl | C=CC(CCO)OC(=O)Cc1ccc(OC)cc1 | C=CC(O)CCO + COc1ccc(CC(=O)O)cc1 | 0.220 |
| 4-cyanophenyl | C=CC(CCO)OC(=O)Cc1ccc(C#N)cc1 | C=CC(O)CCO + N#Cc1ccc(CC(=O)O)cc1 | 0.248 |
| methylsulfonyl | C=CC(CCO)OC(=O)CS(C)(=O)=O | C=CC(O)CCO + CS(=O)(=O)CC(=O)O | 0.293 |